## Vibrations, computed (isolated molecules, harmonic)

### FC(F)[C@]1(Cl)NCC[C@H]1CNc1ccc2cnnnc2c1, C13H14ClF2N5

Harmonic vibrations (cm^-1): 17, 27, 46, 57, 93, 98, 140, 159, 176, 181, 202, 228, 254, 284, 310, 355, 374, 387, 409, 444, 454, 466, 486, 513, 541, 567, 580, 598, 617, 643, 660, 688, 713, 740, 790, 804, 808, 831, 861, 870, 892, 902, 948, 956, 966, 983, 993, 1004, 1040, 1056, 1074, 1102, 1130, 1142, 1148, 1162, 1181, 1193, 1216, 1222, 1249, 1264, 1273, 1291, 1308, 1312, 1322, 1332, 1366, 1369, 1383, 1385, 1403, 1412, 1442, 1466, 1467, 1498, 1501, 1504, 1533, 1559, 1594, 1626, 1669, 3023, 3052, 3062, 3072, 3105, 3114, 3122, 3129, 3162, 3177, 3194, 3214, 3571, 3608
Zero-point energy: 170.0 kcal/mol
Entropy at 298.15 K (vibrations below 60 cm^-1 counted as 60): 569.6 J/(mol K)
Rotational constants (GHz): 0.589, 0.156, 0.146

### C=C(C)CC(=O)OCc1ccc([N+](=O)[O-])cc1, C12H13NO4

Harmonic vibrations (cm^-1): 16, 23, 25, 52, 56, 73, 98, 159, 186, 202, 236, 275, 295, 349, 387, 398, 417, 424, 452, 472, 528, 534, 633, 640, 660, 704, 714, 768, 772, 821, 853, 854, 866, 876, 893, 922, 958, 987, 993, 1000, 1012, 1032, 1037, 1057, 1073, 1124, 1133, 1163, 1198, 1241, 1267, 1288, 1308, 1334, 1338, 1350, 1386, 1406, 1420, 1450, 1453, 1475, 1490, 1498, 1500, 1536, 1588, 1652, 1657, 1708, 1796, 3030, 3065, 3089, 3092, 3132, 3137, 3148, 3153, 3188, 3209, 3235, 3236, 3238
Zero-point energy: 147.9 kcal/mol
Entropy at 298.15 K (vibrations below 60 cm^-1 counted as 60): 541.6 J/(mol K)
Rotational constants (GHz): 0.791, 0.254, 0.229

### [N-]=[N+]=N/C=C/C1CCC1, C6H9N3

Harmonic vibrations (cm^-1): 44, 88, 109, 163, 191, 275, 343, 407, 468, 538, 647, 670, 782, 801, 830, 914, 938, 945, 961, 993, 1033, 1039, 1116, 1196, 1204, 1237, 1256, 1258, 1266, 1283, 1292, 1318, 1329, 1399, 1482, 1492, 1517, 1705, 2180, 3053, 3057, 3062, 3070, 3117, 3121, 3135, 3155, 3156
Zero-point energy: 92.4 kcal/mol
Entropy at 298.15 K (vibrations below 60 cm^-1 counted as 60): 390.5 J/(mol K)
Rotational constants (GHz): 8.074, 0.556, 0.546

### C#CCNCCc1ccccc1, C11H13N

Harmonic vibrations (cm^-1): 27, 32, 67, 102, 174, 211, 226, 281, 333, 361, 411, 421, 500, 565, 619, 629, 642, 663, 712, 763, 778, 799, 858, 866, 920, 929, 945, 988, 1005, 1008, 1020, 1048, 1051, 1107, 1122, 1163, 1172, 1199, 1219, 1232, 1239, 1329, 1335, 1358, 1364, 1373, 1403, 1480, 1484, 1491, 1509, 1518, 1533, 1632, 1654, 2162, 2977, 3044, 3052, 3060, 3098, 3100, 3166, 3174, 3186, 3194, 3206, 3461, 3504
Zero-point energy: 133.3 kcal/mol
Entropy at 298.15 K (vibrations below 60 cm^-1 counted as 60): 444.8 J/(mol K)
Rotational constants (GHz): 1.552, 0.523, 0.478